Calculated effects of one substituent (gas phase, 298.15 K, ±2 kJ/mol)

Bond dissociation enthalpy

| substituent | molecule | product | bond dissociation enthalpy (kJ/mol) |
| --- | --- | --- | --- |
| methoxy | COCOC(=S)CNC(C)=O | COC[O] + CC(=O)NC[C]=S | 389 |
| propargyl | C#CCCOC(=S)CNC(C)=O | C#CCC[O] + CC(=O)NC[C]=S | 401 |
| 4-methylphenyl | CC(=O)NCC(=S)OCc1ccc(C)cc1 | CC(=O)NC[C]=S + Cc1ccc(C[O])cc1 | 405 |
| isopropenyl | C=C(C)COC(=S)CNC(C)=O | C=C(C)C[O] + CC(=O)NC[C]=S | 405 |
| ethyl | CCCOC(=S)CNC(C)=O | CCC[O] + CC(=O)NC[C]=S | 406 |

| substituent | molecule | product | bond dissociation enthalpy (kJ/mol) |
| --- | --- | --- | --- |
| methoxycarbonyl | COC(=O)CNS(=O)(=O)c1cccc(C2CC2)c1 | [CH2]C(=O)OC + [NH]S(=O)(=O)c1cccc(C2CC2)c1 | 353 |
| methyl | CCNS(=O)(=O)c1cccc(C2CC2)c1 | [CH2]C + [NH]S(=O)(=O)c1cccc(C2CC2)c1 | 375 |
| isopropyl | CC(C)CNS(=O)(=O)c1cccc(C2CC2)c1 | [CH2]C(C)C + [NH]S(=O)(=O)c1cccc(C2CC2)c1 | 378 |
| methylsulfonyl | CS(=O)(=O)CNS(=O)(=O)c1cccc(C2CC2)c1 | [CH2]S(C)(=O)=O + [NH]S(=O)(=O)c1cccc(C2CC2)c1 | 383 |
| hydroxy | O=S(=O)(NCO)c1cccc(C2CC2)c1 | [NH]S(=O)(=O)c1cccc(C2CC2)c1 + [CH2]O | 385 |

Deprotonation enthalpy

| substituent | molecule | product | deprotonation enthalpy (kJ/mol) |
| --- | --- | --- | --- |
| cyano | CS(=O)(=O)C(CC#N)C(=O)O | CS(=O)(=O)[C-](CC#N)C(=O)O | 1352 |
| methylsulfonyl | CS(=O)(=O)CC(C(=O)O)S(C)(=O)=O | CS(=O)(=O)C[C-](C(=O)O)S(C)(=O)=O | 1361 |
| cyanomethyl | CS(=O)(=O)C(CCC#N)C(=O)O | CS(=O)(=O)[C-](CCC#N)C(=O)O | 1381 |
| 4-methylphenyl | Cc1ccc(CC(C(=O)O)S(C)(=O)=O)cc1 | Cc1ccc(C[C-](C(=O)O)S(C)(=O)=O)cc1 | 1391 |
| H | CC(C(=O)O)S(C)(=O)=O | C[C-](C(=O)O)S(C)(=O)=O | 1412 |